Relaxed molecules, computed positions (pm). Atoms in the order of the SMILES, hydrogens last

O1: at (-1.6, -191.5, -225.3)
C2: at (54.2, -265.8, -148.2)
O3: at (97.7, -388.2, -185.8)
C4: at (84.8, -241.3, -6.4)
C5: at (56.0, -127.5, 59.6)
C6: at (-9.4, -9.4, 7.4)
C7: at (-29.3, 98.6, 84.6)
C8: at (-92.9, 221.6, 35.8)
C9: at (-55.9, 352.1, 91.6)
O10: at (-177.8, 289.3, 129.7)
H11: at (74.1, -397.2, -279.0)
H12: at (134.0, -322.2, 45.3)
H13: at (84.5, -123.0, 164.2)
H14: at (-41.3, -10.0, -95.8)
H15: at (2.0, 98.9, 188.5)
H16: at (-132.0, 218.7, -65.3)
H17: at (-66.7, 440.6, 30.2)
H18: at (19.7, 356.3, 169.1)

Bonds of each atom but hydrogen, with their lengths:
O1: C2 120.7
C2: O1 120.7, O3 135.2, C4 147.1
O3: C2 135.2, H11 96.6
C4: C2 147.1, C5 134.7, H12 107.9
C5: C4 134.7, C6 144.7, H13 108.5
C6: C5 144.7, C7 134.2, H14 108.0
C7: C6 134.2, C8 146.8, H15 108.5
C8: C7 146.8, C9 146.7, O10 143.6, H16 108.4
C9: C8 146.7, O10 142.3, H17 108.3, H18 108.3
O10: C8 143.6, C9 142.3

Double bonds: O1=C2, C4=C5, C6=C7

SMILES: O=C(O)/C=C\C=C\[C@@H]1CO1

---

N1: at (-169.3, 182.8, 234.0)
C2: at (-75.9, 142.8, 131.3)
C3: at (11.5, 23.7, 164.9)
O4: at (-1.6, -39.2, 267.6)
C5: at (122.4, -17.1, 67.2)
O6: at (191.3, -127.2, 118.7)
C7: at (64.6, -46.7, -69.3)
C8: at (56.7, 51.5, -167.4)
C9: at (-0.9, 19.9, -289.8)
N10: at (-49.8, -100.7, -319.7)
C11: at (-41.1, -194.3, -224.9)
C12: at (14.7, -172.9, -99.4)
H13: at (-120.0, 198.3, 321.0)
H14: at (-233.9, 107.3, 252.5)
H15: at (-129.9, 119.6, 39.3)
H16: at (-10.0, 226.5, 106.3)
H17: at (189.7, 69.1, 58.0)
H18: at (152.2, -144.1, 205.7)
H19: at (95.9, 150.9, -150.1)
H20: at (-7.4, 94.6, -367.8)
H21: at (-80.4, -291.8, -250.8)
H22: at (21.1, -253.0, -27.4)

Bonds of each atom but hydrogen, with their lengths:
N1: C2 144.5, H13 101.2, H14 101.1
C2: N1 144.5, C3 151.5, H15 109.2, H16 109.4
C3: C2 151.5, O4 121.1, C5 153.3
O4: C3 121.1
C5: C3 153.3, O6 139.7, C7 151.2, H17 109.7
O6: C5 139.7, H18 96.9
C7: C5 151.2, C8 139.0, C12 139.0
C8: C7 139.0, C9 138.9, H19 108.2
C9: C8 138.9, N10 133.5, H20 108.2
N10: C9 133.5, C11 133.5
C11: N10 133.5, C12 139.0, H21 108.3
C12: C7 139.0, C11 139.0, H22 107.9

Double bond: C3=O4
Aromatic bonds: C7:C8, C7:C12, C8:C9, C9:N10, N10:C11, C11:C12

SMILES: NCC(=O)[C@@H](O)c1ccncc1

---

C1: at (79.1, -355.0, 148.9)
C2: at (30.1, -254.2, 104.8)
C3: at (-23.3, -129.6, 49.8)
C4: at (85.9, -52.6, -22.9)
N5: at (193.6, -4.9, 64.0)
C6: at (174.9, 127.9, 38.0)
O7: at (227.9, 228.2, 77.8)
C8: at (60.2, 96.4, -59.7)
C9: at (-71.6, 162.2, -26.6)
C10: at (-182.8, 116.5, -116.8)
O11: at (-174.6, 28.4, -198.4)
O12: at (-296.1, 185.7, -95.0)
H13: at (119.9, -444.8, 188.2)
H14: at (-63.8, -69.5, 131.3)
H15: at (-104.0, -151.4, -20.1)
H16: at (122.2, -111.5, -107.1)
H17: at (260.7, -53.6, 121.1)
H18: at (88.4, 117.5, -162.7)
H19: at (-62.1, 270.5, -35.3)
H20: at (-102.2, 143.7, 76.6)
H21: at (-362.2, 150.0, -155.7)

Bonds of each atom but hydrogen, with their lengths:
C1: C2 120.4, H13 106.2
C2: C1 120.4, C3 146.3
C3: C2 146.3, C4 152.1, H14 109.1, H15 109.0
C4: C3 152.1, N5 146.4, C8 155.6, H16 109.0
N5: C4 146.4, C6 136.6, H17 100.7
C6: N5 136.6, O7 120.2, C8 153.9
O7: C6 120.2
C8: C4 155.6, C6 153.9, C9 151.0, H18 108.9
C9: C8 151.0, C10 150.3, H19 109.1, H20 109.2
C10: C9 150.3, O11 120.4, O12 134.5
O11: C10 120.4
O12: C10 134.5, H21 96.6

Double bonds: C6=O7, C10=O11
Triple bond: C1#C2

SMILES: C#CC[C@@H]1NC(=O)[C@@H]1CC(=O)O

---

C1: at (-281.6, -13.9, 293.9)
S2: at (-171.1, -76.5, 167.0)
O3: at (-245.8, -181.3, 92.9)
C4: at (-177.6, 71.6, 63.4)
C5: at (-117.3, 38.1, -72.6)
C6: at (-130.7, 157.2, -164.5)
O7: at (-140.3, 271.9, -129.0)
O8: at (-127.7, 120.9, -294.0)
C9: at (28.3, -2.6, -62.8)
C10: at (65.6, -135.7, -79.5)
C11: at (198.2, -174.6, -66.8)
C12: at (297.2, -80.7, -37.5)
N13: at (429.7, -120.3, -19.4)
C14: at (259.9, 52.9, -20.2)
C15: at (127.1, 91.0, -32.6)
H16: at (-291.4, -91.8, 369.0)
H17: at (-238.3, 75.7, 338.4)
H18: at (-378.2, 7.2, 248.6)
H19: at (-282.2, 101.1, 53.7)
H20: at (-121.6, 150.9, 113.0)
H21: at (-173.3, -44.6, -116.3)
H22: at (-132.1, 202.6, -345.2)
H23: at (-10.2, -209.8, -101.1)
H24: at (225.3, -278.7, -79.2)
H25: at (454.5, -205.1, -67.3)
H26: at (497.3, -47.6, -36.0)
H27: at (335.5, 126.8, 3.3)
H28: at (100.5, 195.2, -19.4)

Bonds of each atom but hydrogen, with their lengths:
C1: S2 179.5, H16 108.6, H17 109.0, H18 108.8
S2: C1 179.5, O3 148.5, C4 180.9
O3: S2 148.5
C4: S2 180.9, C5 152.5, H19 109.1, H20 109.0
C5: C4 152.5, C6 151.0, C9 151.5, H21 109.0
C6: C5 151.0, O7 120.5, O8 134.5
O7: C6 120.5
O8: C6 134.5, H22 96.5
C9: C5 151.5, C10 139.2, C15 139.4
C10: C9 139.2, C11 138.8, H23 108.2
C11: C10 138.8, C12 139.6, H24 108.3
C12: C11 139.6, N13 139.5, C14 139.8
N13: C12 139.5, H25 100.5, H26 100.7
C14: C12 139.8, C15 138.7, H27 108.3
C15: C9 139.4, C14 138.7, H28 108.3

Double bonds: S2=O3, C6=O7
Aromatic bonds: C9:C10, C9:C15, C10:C11, C11:C12, C12:C14, C14:C15

SMILES: C[S@@](=O)C[C@@H](C(=O)O)c1ccc(N)cc1

---

N1: at (-465.9, -106.4, -416.9)
C2: at (-377.6, -96.6, -342.6)
C3: at (-268.3, -84.3, -250.7)
C4: at (-139.5, -120.3, -290.0)
C5: at (-34.6, -108.4, -200.2)
C6: at (-55.0, -60.3, -70.5)
C7: at (60.1, -48.6, 19.5)
C8: at (61.4, 16.0, 136.7)
C9: at (181.3, 28.6, 225.4)
O10: at (292.0, -51.0, 183.5)
B11: at (232.8, 179.3, 229.5)
O12: at (145.3, 276.0, 267.1)
O13: at (360.5, 209.1, 196.2)
C14: at (-185.3, -25.5, -32.4)
C15: at (-290.8, -37.0, -121.2)
H16: at (-122.3, -157.2, -390.2)
H17: at (65.3, -136.1, -231.1)
H18: at (152.0, -94.4, -15.3)
H19: at (-26.9, 67.7, 172.6)
H20: at (151.2, 0.9, 327.3)
H21: at (266.6, -143.5, 186.6)
H22: at (185.2, 363.2, 266.7)
H23: at (408.2, 129.0, 172.8)
H24: at (-204.8, 9.7, 67.8)
H25: at (-390.9, -10.2, -90.8)

Bonds of each atom but hydrogen, with their lengths:
N1: C2 115.8
C2: N1 115.8, C3 143.3
C3: C2 143.3, C4 139.4, C15 139.7
C4: C3 139.4, C5 138.6, H16 108.2
C5: C4 138.6, C6 139.8, H17 108.2
C6: C5 139.8, C7 146.6, C14 140.1
C7: C6 146.6, C8 133.8, H18 108.4
C8: C7 133.8, C9 149.7, H19 108.4
C9: C8 149.7, O10 142.6, B11 159.3, H20 109.8
O10: C9 142.6, H21 96.0
B11: C9 159.3, O12 135.7, O13 135.3
O12: B11 135.7, H22 95.9
O13: B11 135.3, H23 96.1
C14: C6 140.1, C15 138.4, H24 108.0
C15: C3 139.7, C14 138.4, H25 108.0

Double bond: C7=C8
Triple bond: N1#C2
Aromatic bonds: C3:C4, C3:C15, C4:C5, C5:C6, C6:C14, C14:C15

SMILES: N#Cc1ccc(/C=C/[C@@H](O)B(O)O)cc1

---

C1: at (-121.3, 296.1, -23.9)
C2: at (-24.4, 224.3, -113.0)
O3: at (24.9, 271.1, -213.3)
N4: at (9.6, 95.3, -76.1)
N5: at (-42.2, 37.8, 33.9)
C6: at (-8.1, -82.7, 65.2)
C7: at (83.8, -169.8, -5.5)
C8: at (112.9, -294.7, 35.5)
C9: at (55.6, -352.1, 153.1)
N10: at (9.7, -399.2, 248.5)
H11: at (-82.6, 301.7, 77.5)
H12: at (-136.7, 395.4, -64.6)
H13: at (-215.5, 241.9, -19.4)
H14: at (74.8, 48.5, -137.6)
H15: at (-54.7, -120.8, 155.1)
H16: at (132.6, -135.9, -95.8)
H17: at (181.7, -356.9, -19.8)

Bonds of each atom but hydrogen, with their lengths:
C1: C2 149.9, H11 108.7, H12 108.4, H13 108.8
C2: C1 149.9, O3 121.2, N4 138.4
O3: C2 121.2
N4: C2 138.4, N5 134.5, H14 101.1
N5: N4 134.5, C6 129.1
C6: N5 129.1, C7 145.0, H15 108.2
C7: C6 145.0, C8 134.6, H16 108.1
C8: C7 134.6, C9 142.9, H17 108.0
C9: C8 142.9, N10 115.9
N10: C9 115.9

Double bonds: C2=O3, N5=C6, C7=C8
Triple bond: C9#N10

SMILES: CC(=O)N/N=C\C=C/C#N

---

C1: at (171.7, 285.9, 196.5)
C2: at (116.5, 278.2, 89.3)
C3: at (49.4, 272.6, -36.5)
C4: at (50.6, 165.9, -117.6)
C5: at (122.8, 37.9, -90.1)
O6: at (42.5, -75.3, -119.8)
C7: at (-68.0, -91.5, -33.2)
C8: at (-164.4, -188.7, -93.7)
C9: at (-149.6, -245.5, -213.1)
C10: at (-23.2, -141.1, 102.3)
C11: at (-10.4, -50.9, 216.6)
O12: at (-123.8, -137.1, 203.3)
H13: at (221.0, 292.6, 290.4)
H14: at (-4.2, 361.8, -66.2)
H15: at (-3.6, 170.7, -211.3)
H16: at (158.8, 35.6, 13.0)
H17: at (209.0, 29.4, -156.2)
H18: at (-119.3, 4.4, -17.8)
H19: at (-249.7, -212.0, -31.2)
H20: at (-64.4, -222.7, -275.4)
H21: at (-222.9, -315.7, -250.1)
H22: at (35.6, -232.4, 100.1)
H23: at (-31.1, 54.6, 203.2)
H24: at (56.9, -76.5, 297.5)

Bonds of each atom but hydrogen, with their lengths:
C1: C2 120.8, H13 106.3
C2: C1 120.8, C3 142.7
C3: C2 142.7, C4 134.0, H14 108.2
C4: C3 134.0, C5 149.5, H15 108.4
C5: C4 149.5, O6 141.9, H16 109.2, H17 109.0
O6: C5 141.9, C7 141.3
C7: O6 141.3, C8 149.7, C10 151.1, H18 109.8
C8: C7 149.7, C9 133.0, H19 108.3
C9: C8 133.0, H20 108.0, H21 108.0
C10: C7 151.1, C11 146.2, O12 142.6, H22 108.6
C11: C10 146.2, O12 143.1, H23 108.3, H24 108.3
O12: C10 142.6, C11 143.1

Double bonds: C3=C4, C8=C9
Triple bond: C1#C2

SMILES: C#C/C=C\CO[C@@H](C=C)[C@H]1CO1

---

C1: at (-137.5, -128.3, 107.1)
C2: at (-53.3, -80.5, 15.5)
C3: at (-69.9, -107.4, -131.1)
C4: at (65.1, 2.5, 56.2)
C5: at (70.4, 138.4, -13.7)
Cl6: at (-75.6, 235.0, 21.3)
C7: at (188.6, 213.7, 28.3)
N8: at (284.1, 269.3, 62.1)
H9: at (-221.6, -190.2, 78.8)
H10: at (-124.5, -106.5, 212.1)
H11: at (-94.2, -15.8, -185.4)
H12: at (21.9, -147.6, -174.3)
H13: at (-150.3, -178.6, -148.8)
H14: at (157.8, -49.3, 29.9)
H15: at (65.3, 18.6, 163.9)
H16: at (73.7, 126.6, -121.7)

Bonds of each atom but hydrogen, with their lengths:
C1: C2 133.3, H9 108.2, H10 108.0
C2: C1 133.3, C3 150.0, C4 150.2
C3: C2 150.0, H11 109.2, H12 109.1, H13 108.8
C4: C2 150.2, C5 152.9, H14 109.4, H15 108.9
C5: C4 152.9, Cl6 178.5, C7 146.3, H16 108.7
Cl6: C5 178.5
C7: C5 146.3, N8 115.6
N8: C7 115.6

Double bond: C1=C2
Triple bond: C7#N8

SMILES: C=C(C)C[C@@H](Cl)C#N